Enthalpies of homolysis of CS(=O)C(=N)CCN (calculated, isolated molecules, 298.15 K, some bonds left out, machine-learned potential, ±1.9 kJ/mol)

bond	radicals formed	enthalpy of homolysis (kJ/mol)
C-S	methyl radical, [CH3] + N=C(CCN)[S]=O	223.3
C-S	C[S]=O + N=[C]CCN	223.7
C-C	CS(=O)[C]=N + [CH2]CN	393.2
C-C	[CH2]C(=N)S(C)=O + [CH2]N	314.1
C-N	[CH2]CC(=N)S(C)=O + amino radical, [NH2]	366.2
C-H	[CH2]S(=O)C(=N)CCN + hydrogen atom, [H]	421.1
C-H	CS(=O)C(=N)[CH]CN + hydrogen atom, [H]	383.9
C-H	CS(=O)C(=N)C[CH]N + hydrogen atom, [H]	381.4
N-H	CS(=O)C(=N)CC[NH] + hydrogen atom, [H]	421.2